Computed isomers (isolated molecules, 298.15 K):

**C8H9NO4S (±0.01 eV)**

| isomer | ΔH relative to the lowest isomer listed (eV) |
| --- | --- |
| CS(=O)(=O)CC(=O)/N=C/c1ccco1 | 0.000 |
| CS(=O)(=O)CC(=O)/N=C\c1ccco1 | 0.045 |

**C10H13BrN2O5S (±0.013 eV)**

| isomer | ΔH relative to the lowest isomer listed (eV) |
| --- | --- |
| CO[C@H]1C[C@H](C(=O)Br)S[C@]1(O)[C@](C)(C#N)NOC=O | 0.000 |
| CO[C@H]1C[C@H](C(=O)Br)S[C@]1(O)[C@@](C)(C#N)NOC=O | 0.030 |
| CO[C@H]1C[C@H](C(=O)Br)S[C@@]1(O)[C@](C)(C#N)NOC=O | 0.059 |
| CO[C@H]1C[C@H](C(=O)Br)S[C@@]1(O)[C@@](C)(C#N)NOC=O | 0.133 |

**C7H7FN2O2 (±0.02 eV)**

| isomer | ΔH relative to the lowest isomer listed (eV) |
| --- | --- |
| CC(=O)Nc1cc(O)cc(F)n1 | 0.000 |
| O=C(O)N(CF)c1ccncc1 | 0.429 |
| CCOC(=O)c1nccc(F)n1 | 0.905 |
| COC(=O)c1ccnc(CF)n1 | 1.184 |
| COC(=O)c1cc(C)c(F)nn1 | 1.743 |

**C6H11NOS (±0.008 eV)**

| isomer | ΔH relative to the lowest isomer listed (eV) |
| --- | --- |
| N[C@H]1C[C@@H](S)CCC1=O | 0.000 |
| N[C@H]1C[C@H](S)CCC1=O | 0.015 |

**C10H15NO (±0.01 eV)**

| isomer | ΔH relative to the lowest isomer listed (eV) |
| --- | --- |
| C=C[C@H](CC#N)O/C=C/C(C)C | 0.000 |
| C=C[C@H](CC#N)O/C=C\C(C)C | 0.019 |

**C10H11BrO3 (±0.03 eV)**

| isomer | ΔH relative to the lowest isomer listed (eV) |
| --- | --- |
| O=C(O)CC[C@H](Br)Oc1ccccc1 | 0.000 |
| COc1ccc([C@H](Br)CC(=O)O)cc1 | 0.170 |
| COc1ccc([C@H](CBr)C(=O)O)cc1 | 0.216 |
| O=C(OCCc1ccccc1)[C@H](O)Br | 0.247 |
| O=C(OCBr)[C@H](O)Cc1ccccc1 | 0.326 |
| COC(=O)C[C@H](Br)Oc1ccccc1 | 0.529 |
| COC(=O)[C@H](Br)COc1ccccc1 | 0.754 |
| COc1ccc(COC(=O)CBr)cc1 | 0.776 |

**C7H9NO (±0.008 eV)**

| isomer | ΔH relative to the lowest isomer listed (eV) |
| --- | --- |
| N#CC/C(=C/O)C1CC1 | 0.000 |
| N#CC/C(=C\O)C1CC1 | 0.051 |

**C11H24N2OSi (±0.011 eV)**

| isomer | ΔH relative to the lowest isomer listed (eV) |
| --- | --- |
| C[Si](C)(C)[C@]12C[C@@H](NN)CCC[C@H]1CO2 | 0.000 |
| C[Si](C)(C)[C@]12C[C@H](NN)CCC[C@H]1CO2 | 0.084 |
| C[Si](C)(C)[C@]12C[C@@H](NN)CCC[C@@H]1CO2 | 0.318 |
| C[Si](C)(C)[C@]12C[C@H](NN)CCC[C@@H]1CO2 | 0.325 |